**Conformers, calculated (gas phase, atoms numbered as in the SMILES, hydrogens last, ±0.1 kcal/mol)**

**S=C(C[C@H]1CO1)OC[C@@H]1CO1**

| conformer | shape | energy above the lowest (kcal/mol) |
| --- | --- | --- |
| 1 | S1-C2-C3-C4 -79°; C2-C3-C4-C5 -144°; S1-C2-O7-C8 2°; C2-O7-C8-C9 175°; O7-C8-C9-C10 151° | 0.00 |
| 2 | S1-C2-C3-C4 -104°; C2-C3-C4-C5 92°; S1-C2-O7-C8 1°; C2-O7-C8-C9 84°; O7-C8-C9-C10 144° | 0.11 |
| 3 | S1-C2-C3-C4 91°; C2-C3-C4-C5 85°; S1-C2-O7-C8 0°; C2-O7-C8-C9 -91°; O7-C8-C9-C10 18° | 0.39 |
| 4 | S1-C2-C3-C4 -110°; C2-C3-C4-C5 95°; S1-C2-O7-C8 2°; C2-O7-C8-C9 173°; O7-C8-C9-C10 17° | 0.42 |
| 5 | S1-C2-C3-C4 120°; C2-C3-C4-C5 -147°; S1-C2-O7-C8 -2°; C2-O7-C8-C9 178°; O7-C8-C9-C10 149° | 0.47 |

**S=C(C[C@H]1CO1)OCCl**

| conformer | shape | energy above the lowest (kcal/mol) |
| --- | --- | --- |
| 1 | S1-C2-C3-C4 93°; C2-C3-C4-C5 88°; S1-C2-O7-C8 -4°; C2-O7-C8-Cl9 -83° | 0.00 |
| 2 | S1-C2-C3-C4 -106°; C2-C3-C4-C5 92°; S1-C2-O7-C8 -2°; C2-O7-C8-Cl9 -83° | 0.29 |
| 3 | S1-C2-C3-C4 -77°; C2-C3-C4-C5 -143°; S1-C2-O7-C8 0°; C2-O7-C8-Cl9 -85° | 0.37 |
| 4 | S1-C2-C3-C4 110°; C2-C3-C4-C5 -148°; S1-C2-O7-C8 -4°; C2-O7-C8-Cl9 -84° | 0.76 |
| 5 | S1-C2-C3-C4 -106°; C2-C3-C4-C5 91°; S1-C2-O7-C8 -1°; C2-O7-C8-Cl9 -180° | 0.95 |

**S=C(C[C@H]1CO1)OCc1ccc(Cl)cc1**

| conformer | shape | energy above the lowest (kcal/mol) |
| --- | --- | --- |
| 1 | S1-C2-C3-C4 -80°; C2-C3-C4-C5 -142°; S1-C2-O7-C8 3°; C2-O7-C8-C9 176°; O7-C8-C9-C10 -54° | 0.00 |
| 2 | S1-C2-C3-C4 92°; C2-C3-C4-C5 89°; S1-C2-O7-C8 -5°; C2-O7-C8-C9 -79°; O7-C8-C9-C10 -54° | 0.00 |
| 3 | S1-C2-C3-C4 90°; C2-C3-C4-C5 86°; S1-C2-O7-C8 -2°; C2-O7-C8-C9 -179°; O7-C8-C9-C10 -91° | 0.25 |
| 4 | S1-C2-C3-C4 105°; C2-C3-C4-C5 92°; S1-C2-O7-C8 0°; C2-O7-C8-C9 -173°; O7-C8-C9-C10 -97° | 0.36 |
| 5 | S1-C2-C3-C4 84°; C2-C3-C4-C5 90°; S1-C2-O7-C8 0°; C2-O7-C8-C9 177°; O7-C8-C9-C10 -47° | 0.46 |

**S=C(C[C@H]1CO1)OCc1ccccc1**

| conformer | shape | energy above the lowest (kcal/mol) |
| --- | --- | --- |
| 1 | S1-C2-C3-C4 87°; C2-C3-C4-C5 85°; S1-C2-O7-C8 -8°; C2-O7-C8-C9 -85°; O7-C8-C9-C10 -68° | 0.00 |
| 2 | S1-C2-C3-C4 -86°; C2-C3-C4-C5 -143°; S1-C2-O7-C8 4°; C2-O7-C8-C9 170°; O7-C8-C9-C10 137° | 0.05 |
| 3 | S1-C2-C3-C4 90°; C2-C3-C4-C5 90°; S1-C2-O7-C8 -1°; C2-O7-C8-C9 -176°; O7-C8-C9-C10 -85° | 0.11 |
| 4 | S1-C2-C3-C4 -73°; C2-C3-C4-C5 -144°; S1-C2-O7-C8 2°; C2-O7-C8-C9 178°; O7-C8-C9-C10 -87° | 0.33 |
| 5 | S1-C2-C3-C4 141°; C2-C3-C4-C5 -141°; S1-C2-O7-C8 -2°; C2-O7-C8-C9 -172°; O7-C8-C9-C10 -107° | 0.47 |

**S=C(CCCl)OCOc1ccccc1**

| conformer | shape | energy above the lowest (kcal/mol) |
| --- | --- | --- |
| 1 | S1-C2-C3-C4 -130°; C2-C3-C4-Cl5 62°; S1-C2-O6-C7 1°; C2-O6-C7-O8 -176°; O6-C7-O8-C9 76° | 0.00 |
| 2 | S1-C2-C3-C4 102°; C2-C3-C4-Cl5 179°; S1-C2-O6-C7 -8°; C2-O6-C7-O8 -77°; O6-C7-O8-C9 -70° | 0.01 |
| 3 | S1-C2-C3-C4 -59°; C2-C3-C4-Cl5 -64°; S1-C2-O6-C7 -1°; C2-O6-C7-O8 -81°; O6-C7-O8-C9 -76° | 0.26 |
| 4 | S1-C2-C3-C4 116°; C2-C3-C4-Cl5 -179°; S1-C2-O6-C7 0°; C2-O6-C7-O8 -178°; O6-C7-O8-C9 -78° | 0.27 |
| 5 | S1-C2-C3-C4 -133°; C2-C3-C4-Cl5 61°; S1-C2-O6-C7 -1°; C2-O6-C7-O8 -79°; O6-C7-O8-C9 -74° | 0.47 |

**S=C(CCCl)OCc1cccs1**

| conformer | shape | energy above the lowest (kcal/mol) |
| --- | --- | --- |
| 1 | S1-C2-C3-C4 -66°; C2-C3-C4-Cl5 -61°; S1-C2-O6-C7 7°; C2-O6-C7-C8 85°; O6-C7-C8-C9 -104° | 0.00 |
| 2 | S1-C2-C3-C4 136°; C2-C3-C4-Cl5 -62°; S1-C2-O6-C7 -3°; C2-O6-C7-C8 -177°; O6-C7-C8-C9 99° | 0.12 |
| 3 | S1-C2-C3-C4 -129°; C2-C3-C4-Cl5 61°; S1-C2-O6-C7 10°; C2-O6-C7-C8 84°; O6-C7-C8-C9 -104° | 0.15 |
| 4 | S1-C2-C3-C4 -107°; C2-C3-C4-Cl5 180°; S1-C2-O6-C7 1°; C2-O6-C7-C8 178°; O6-C7-C8-C9 105° | 0.40 |
| 5 | S1-C2-C3-C4 -133°; C2-C3-C4-Cl5 62°; S1-C2-O6-C7 -2°; C2-O6-C7-C8 -86°; O6-C7-C8-C9 108° | 0.42 |